## Enthalpies of homolysis (computed, gas phase, 298.15 K, machine-learned potential, ±0.5 kcal/mol)

### NCc1cccc(O)n1

| bond | radicals formed | enthalpy of homolysis (kcal/mol) |
| --- | --- | --- |
| C-N | [NH2] + [CH2]c1cccc(O)n1 | 74.3 |
| C-C | [CH2]N + Oc1ccc[c]n1 | 93.5 |
| C-O | NCc1ccc[c]n1 + [OH] | 114.8 |
| N-H | [NH]Cc1cccc(O)n1 + [H] | 99.9 |
| C-H | N[CH]c1cccc(O)n1 + [H] | 76.9 |
| C-H | NCc1[c]ccc(O)n1 + [H] | 114.5 |
| C-H | NCc1c[c]cc(O)n1 + [H] | 112.4 |
| C-H | NCc1cc[c]c(O)n1 + [H] | 115.2 |
| O-H | NCc1cccc([O])n1 + [H] | 95.7 |

### NCc1cccc(S)n1

| bond | radicals formed | enthalpy of homolysis (kcal/mol) |
| --- | --- | --- |
| C-N | [NH2] + [CH2]c1cccc(S)n1 | 74.1 |
| C-C | [CH2]N + Sc1ccc[c]n1 | 92.4 |
| C-S | NCc1ccc[c]n1 + [SH] | 84.2 |
| N-H | [NH]Cc1cccc(S)n1 + [H] | 99.1 |
| C-H | N[CH]c1cccc(S)n1 + [H] | 75.9 |
| C-H | NCc1[c]ccc(S)n1 + [H] | 113.6 |
| C-H | NCc1c[c]cc(S)n1 + [H] | 111.4 |
| C-H | NCc1cc[c]c(S)n1 + [H] | 113.5 |
| S-H | NCc1cccc([S])n1 + [H] | 85.4 |